## Computed geometry and vibrations of CC(C)N1CN[C@@H](/N=C/[C@H]2CC[C@H](F)c3ncncc32)C1, C15H22FN5 (isolated molecules, Å, at the energy minimum)

43
C15H22FN5
C 4.190 -1.145 -1.251
C 2.573 -1.994 1.892
C 1.308 -0.511 -1.812
C 0.222 0.496 -1.579
N 1.272 -1.721 1.771
C 3.111 -1.362 -0.216
H -2.575 1.477 -2.429
N -0.968 0.273 -1.951
H 0.873 -1.331 -2.389
H -2.941 -0.545 -0.658
H -0.888 0.369 3.072
H -2.020 3.231 -1.191
H -2.320 0.582 4.087
C 0.892 -1.245 0.586
C -3.057 -0.996 2.049
H -0.839 2.452 1.147
H 3.269 -1.882 -3.016
H 4.428 -0.587 -3.298
H -3.520 -1.228 3.007
C 2.483 0.078 -2.589
H -0.156 -0.985 0.480
H 2.898 -2.383 2.848
H -3.685 1.057 2.049
C -1.742 2.225 0.581
N -2.081 0.813 0.718
N -1.527 2.418 -0.858
H 0.490 1.406 -1.034
H -3.745 -1.307 1.265
C 1.778 -1.049 -0.474
H -2.140 -1.579 1.962
N 3.514 -1.827 0.971
H 2.160 0.341 -3.596
C -2.004 1.216 -1.540
H 4.794 -0.289 -0.936
C -1.849 0.879 3.151
C -2.739 0.489 1.980
H -2.557 2.873 0.947
F 5.035 -2.240 -1.270
H -1.673 1.953 3.195
H -3.860 0.974 -0.445
C -2.854 0.523 -0.481
H 2.814 1.003 -2.106
C 3.630 -0.923 -2.638

Frequencies (harmonic, cm-1): 13, 29, 34, 51, 67, 91, 105, 141, 157, 195, 205, 245, 250, 254, 264, 288, 322, 333, 358, 368, 400, 427, 441, 449, 465, 477, 514, 528, 556, 605, 620, 637, 659, 683, 737, 818, 847, 854, 875, 890, 914, 923, 931, 936, 961, 969, 972, 997, 1016, 1023, 1047, 1051, 1064, 1076, 1097, 1102, 1122, 1136, 1142, 1155, 1167, 1194, 1195, 1200, 1210, 1211, 1231, 1233, 1240, 1258, 1280, 1290, 1300, 1307, 1335, 1341, 1344, 1353, 1372, 1375, 1379, 1385, 1388, 1398, 1411, 1422, 1424, 1440, 1444, 1488, 1494, 1498, 1499, 1505, 1505, 1511, 1523, 1545, 1599, 1624, 1722, 2900, 2906, 2930, 3022, 3037, 3039, 3041, 3043, 3050, 3054, 3073, 3096, 3096, 3109, 3115, 3120, 3122, 3125, 3135, 3161, 3190, 3590
Zero-point energy: 966 kJ/mol
Entropy at 298.15 K (vibrations below 60 cm^-1 counted as 60): 591.2 J/(mol K)
Rotational constants (GHz): 0.535, 0.196, 0.157